Reaction enthalpies from bond strengths (computed, isolated molecules, 298.15 K, bond dissociation enthalpies in kcal/mol, ±0.5 kcal/mol)

CC(N=O)B(O)O + hydrogen peroxide (OO) → CC(O)B(O)O + O=NO
Broken: C-N in CC(N=O)B(O)O 35.2, O-O in hydrogen peroxide (OO) 50.1
Formed: C-O in CC(O)B(O)O 89.0, N-O in O=NO 49.6
ΔH = 85.3 - 138.6 = -53.3 kcal/mol

COC(O)CN(C)C + hydrogen bromide (Br) → COC(O)CBr + dimethylamine (CNC)
Broken: C-N in COC(O)CN(C)C 82.3, Br-H in hydrogen bromide (Br) 87.2
Formed: C-Br in COC(O)CBr 71.7, N-H in dimethylamine (CNC) 93.8
ΔH = 169.5 - 165.5 = 4.0 kcal/mol

CC(Br)CCCN + hydrogen peroxide (OO) → CC(Br)CO + ethanolamine (NCCO)
Broken: C-C in CC(Br)CCCN 88.2, O-O in hydrogen peroxide (OO) 50.1
Formed: C-O in CC(Br)CO 93.5, C-O in ethanolamine (NCCO) 96.7
ΔH = 138.3 - 190.2 = -51.9 kcal/mol

C=CCOC=CC(N)=O + chlorine (ClCl) → NC(=O)C=COCCl + vinyl chloride (C=CCl)
Broken: C-C in C=CCOC=CC(N)=O 99.2, Cl-Cl in chlorine (ClCl) 57.8
Formed: C-Cl in NC(=O)C=COCCl 82.8, C-Cl in vinyl chloride (C=CCl) 94.6
ΔH = 157.0 - 177.4 = -20.4 kcal/mol

COC(=O)c1nnsn1 + methane (C) → methyl acetate (COC(C)=O) + c1nnsn1
Broken: C-C in COC(=O)c1nnsn1 104.6, C-H in methane (C) 104.7
Formed: C-C in methyl acetate (COC(C)=O) 94.5, C-H in c1nnsn1 116.8
ΔH = 209.3 - 211.3 = -2.0 kcal/mol

Nc1cc(=O)cco1 + chloromethane (CCl) → methane (C) + Nc1occc(=O)c1Cl
Broken: H-C in Nc1cc(=O)cco1 117.0, C-Cl in chloromethane (CCl) 83.6
Formed: H-C in methane (C) 104.7, C-Cl in Nc1occc(=O)c1Cl 99.6
ΔH = 200.6 - 204.3 = -3.7 kcal/mol

C[Si](C)(C)CC=NO + chloromethane (CCl) → methane (C) + C[Si](C)(C)C(Cl)C=NO
Broken: H-C in C[Si](C)(C)CC=NO 86.9, C-Cl in chloromethane (CCl) 83.6
Formed: H-C in methane (C) 104.7, C-Cl in C[Si](C)(C)C(Cl)C=NO 68.4
ΔH = 170.5 - 173.1 = -2.6 kcal/mol

CC(=O)OCC=CCS + water (O) → OCS + C=CCOC(C)=O
Broken: C-C in CC(=O)OCC=CCS 95.9, O-H in water (O) 118.6
Formed: C-O in OCS 89.1, C-H in C=CCOC(C)=O 111.3
ΔH = 214.5 - 200.4 = 14.1 kcal/mol